Effects of one substituent, computed (gas phase, 298.15 K, ±0.5 kcal/mol)

Bond dissociation enthalpy

| substituent | molecule | product | bond dissociation enthalpy (kcal/mol) |
| --- | --- | --- | --- |
| chloro | NC(Cl)CC(F)F | NC(Cl)[CH]C(F)F + [H] | 102.0 |
| H | NCCC(F)F | NC[CH]C(F)F + [H] | 102.2 |
| carboxymethyl | NC(CC(=O)O)CC(F)F | NC([CH]C(F)F)CC(=O)O + [H] | 102.7 |
| methoxycarbonyl | COC(=O)C(N)CC(F)F | COC(=O)C(N)[CH]C(F)F + [H] | 103.2 |
| carboxy | NC(CC(F)F)C(=O)O | NC([CH]C(F)F)C(=O)O + [H] | 103.2 |
| hydroxy | NC(O)CC(F)F | NC(O)[CH]C(F)F + [H] | 103.5 |

Deprotonation enthalpy

| substituent | molecule | product | deprotonation enthalpy (kcal/mol) |
| --- | --- | --- | --- |
| nitro | O=C1C=CCC([N+](=O)[O-])C1 | O=C1C=CC[C-]([N+](=O)[O-])C1 | 345.8 |
| formyl | O=CC1CC=CC(=O)C1 | O=C[C-]1CC=CC(=O)C1 | 353.0 |
| acetyl | CC(=O)C1CC=CC(=O)C1 | CC(=O)[C-]1CC=CC(=O)C1 | 357.5 |
| carboxy | O=C1C=CCC(C(=O)O)C1 | O=C1C=CC[C-](C(=O)O)C1 | 358.3 |
| methylsulfonyl | CS(=O)(=O)C1CC=CC(=O)C1 | CS(=O)(=O)[C-]1CC=CC(=O)C1 | 360.2 |
| methoxycarbonyl | COC(=O)C1CC=CC(=O)C1 | COC(=O)[C-]1CC=CC(=O)C1 | 361.4 |
| cyano | N#CC1CC=CC(=O)C1 | N#C[C-]1CC=CC(=O)C1 | 363.5 |
| carbamoyl | NC(=O)C1CC=CC(=O)C1 | NC(=O)[C-]1CC=CC(=O)C1 | 364.6 |

| substituent | molecule | product | deprotonation enthalpy (kcal/mol) |
| --- | --- | --- | --- |
| 4-pyridyl | N#CCC(C=O)c1ccncc1 | N#CC[C-](C=O)c1ccncc1 | 328.6 |
| vinyl | C=CC(C=O)CC#N | C=C[C-](C=O)CC#N | 337.9 |
| acetamido | CC(=O)NC(C=O)CC#N | CC(=O)N[C-](C=O)CC#N | 340.9 |
| trimethylsilyl | C[Si](C)(C)C(C=O)CC#N | C[Si](C)(C)[C-](C=O)CC#N | 342.9 |
| phenoxy | N#CCC(C=O)Oc1ccccc1 | N#CC[C-](C=O)Oc1ccccc1 | 343.1 |
| H | N#CCCC=O | N#CC[CH-]C=O | 350.9 |